Isomers, computed (isolated molecules, 298.15 K)

C8H14N8O4S (±4 kJ/mol):

isomer,relative enthalpy (kJ/mol)
NS(=O)(=O)[C@@H]1[C@H](NC(=O)c2nnn[nH]2)CCCN1/C=N/O,63.4
CC(C)n1c(N)nnc1S(=O)(=O)Nc1nnc([C@@H](N)O)o1,0.0

C11H13BrN2 (±3 kJ/mol):

isomer,relative enthalpy (kJ/mol)
Cc1cc(Br)cc(C#N)c1CN(C)C,124.9
CC(C)(C)c1ccc2nc(Br)[nH]c2c1,27.5
CC(C)(C)c1nc2ccc(Br)cc2[nH]1,0.0

C9H11N3O3S (±3 kJ/mol):

isomer,relative enthalpy (kJ/mol)
C#Cc1nc([C@@H](C)S(C)(=O)=O)cn1/C=N/O,265.8
C#C[C@@H](OCC)S(=O)(=O)c1ncc(N)cn1,234.3
CC(=O)[C@@H]1CC[C@H](C(=O)c2nnno2)CS1,136.0
NS(=O)(=O)[C@@]1(C#Cc2ncc[nH]2)CCOC1,133.1
COC(=O)[C@@]1(C(C)=O)CNCc2snnc21,5.3
COC(=O)[C@@H]1Oc2ncc(N(C)C)nc2S1,0.0

C11H13N (±2 kJ/mol):

isomer,relative enthalpy (kJ/mol)
C=CC/C=C/C=C/C=C/CC#N,235.1
C#Cc1ncccc1C(C)(C)C,190.2
NCCC#CCc1ccccc1,184.9
C#CCc1ncccc1C(C)C,184.7
C/N=C/C=C/Cc1ccccc1,116.8
C=C(/C=C/c1ccncc1)CC,111.8
C1=C[C@@H](c2ccncc2)CCC1,61.7
c1cnc2c(c1)[C@@H]1CCC[C@@H]1C2,0.0

C13H13N9O2 (±1.4 kJ/mol):

isomer,relative enthalpy (kJ/mol)
C#C[C@@]1(NC(=O)Nc2nn[nH]n2)c2nc(C=O)ncc2CC[C@@H]1N,5.7
C#C[C@@]1(NC(=O)Nc2nn[nH]n2)c2nc(C=O)ncc2CC[C@H]1N,0.0

C14H17FN6O3 (±1.4 kJ/mol):

isomer,relative enthalpy (kJ/mol)
C[C@@H](NC(=O)Nc1ccno1)c1cnn(C(=O)[C@H]2CCNC2)c1F,5.0
C[C@@H](NC(=O)Nc1ccno1)c1cnn(C(=O)[C@@H]2CCNC2)c1F,0.0

C9H18N2O (±2 kJ/mol):

isomer,relative enthalpy (kJ/mol)
C/C=C/N1CCC[C@@H](NO)CC1,283.8
CN(C)[C@@H]1CO[C@H]2CCCN[C@H]21,147.6
C=C(C)CC(=O)N(C)CN(C)C,131.1
C[C@@H]1CCCN[C@H]2OCNC[C@H]12,98.6
CCN1CC[C@@H](N(C)C)CC1=O,60.6
NC[C@@H]1CC[C@H]2CCN[C@@H]2[C@@H]1O,60.2
CN(C)/C=N/C(=O)CC(C)(C)C,49.3
CC(=O)N[C@@H]1CC[C@H](N(C)C)C1,48.0
CC(=O)N[C@@H]1CCCCCCN1,38.6
CC[C@@H]1C[C@@H](C(N)=O)CCCN1,11.4
CN[C@@H]1CCC[C@H](NC(C)=O)C1,3.3
CC(C)(C)N1C[C@@H](CN)CC1=O,0.0

C7H12N4O3 (±1 kJ/mol):

isomer,relative enthalpy (kJ/mol)
CO[C@@H](O)[C@H](C)c1ncnn1C(N)=O,7.8
CO[C@@H](O)[C@@H](C)c1ncnn1C(N)=O,0.0